**Geometry, computed (gas phase, Å, at the energy minimum)**

CS[C@H]1CO[C@@]2(C(C)C)CCN[C@@H]12, C10H19NOS:

32
C10H19NOS
C 3.3856 1.0404 1.6434
S 2.5700 -0.5399 1.9335
C 1.4321 -0.5258 0.5393
C 0.6492 -1.8270 0.4569
O -0.4883 -1.5268 -0.3334
C -0.8241 -0.1272 -0.2398
C -1.0106 0.4227 -1.6546
C 0.2578 0.3203 -2.4931
C -2.1641 -0.2798 -2.3641
C -2.0590 0.0384 0.6464
C -1.4858 0.0154 2.0514
N -0.2594 0.8016 1.8970
C 0.3129 0.5313 0.5796
H 2.6789 1.8634 1.7282
H 3.8559 1.0537 0.6622
H 4.1522 1.1492 2.4063
H 2.0151 -0.3939 -0.3735
H 0.3532 -2.1625 1.4569
H 1.2029 -2.6279 -0.0292
H -1.2640 1.4809 -1.5357
H 0.5638 -0.7211 -2.5933
H 0.0784 0.7164 -3.4923
H 1.0837 0.8845 -2.0596
H -1.9643 -1.3485 -2.4350
H -3.1072 -0.1431 -1.8371
H -2.2836 0.1137 -3.3732
H -2.7853 -0.7486 0.4588
H -2.5195 1.0084 0.4510
H -2.1416 0.4812 2.7854
H -1.3045 -1.0188 2.3671
H 0.4162 0.6069 2.6263
H 0.6533 1.4626 0.1243

Rotational constants (GHz): 1.178, 0.521, 0.454

CS[C@H]1CO[C@H]2C[C@]21Cc1cn(C(C)C)nn1, C12H19N3OS:

36
C12H19N3OS
C -0.9148 0.0427 3.5547
S -2.3646 -0.6970 2.7751
C -1.8008 -0.7684 1.0599
C -2.4778 -1.9356 0.3293
O -2.5137 -1.5832 -1.0510
C -2.5678 -0.1815 -1.1121
C -3.5657 0.5313 -0.2453
C -2.1206 0.4254 0.1825
C -1.2684 1.6648 0.2698
C 0.1880 1.3734 0.1244
C 0.8484 0.6304 -0.8270
N 2.1449 0.6739 -0.4516
C 3.3017 0.0313 -1.0669
C 3.1844 -1.4798 -0.9476
C 3.4578 0.4902 -2.5070
N 2.2920 1.3913 0.6678
N 1.1069 1.8164 1.0225
H -0.6931 1.0270 3.1520
H -0.0472 -0.6024 3.4352
H -1.1481 0.1319 4.6130
H -0.7188 -0.9135 1.0765
H -3.4925 -2.0835 0.7086
H -1.9324 -2.8699 0.4282
H -2.3005 0.2008 -2.0860
H -4.3105 -0.0476 0.2821
H -3.8988 1.5031 -0.5803
H -1.5928 2.3698 -0.4990
H -1.4204 2.1611 1.2297
H 0.5078 0.0884 -1.6904
H 4.1423 0.3851 -0.4724
H 4.0717 -1.9546 -1.3631
H 2.3162 -1.8434 -1.4975
H 3.0853 -1.7769 0.0945
H 2.6185 0.1536 -3.1156
H 4.3687 0.0703 -2.9298
H 3.5146 1.5753 -2.5633

Rotational constants (GHz): 0.659, 0.271, 0.243

CS[C@H]1CO[C@@H]2C[C@@]21Cc1cn(C(C)C)nn1, C12H19N3OS:

36
C12H19N3OS
C 0.5922 -1.3638 -3.5267
S 1.3950 -0.6659 -2.0716
C 0.4480 0.8669 -1.8543
C 0.4627 1.7738 -3.0975
O -0.7390 1.5070 -3.8168
C -1.6988 1.0942 -2.8793
C -1.8619 1.9244 -1.6420
C -1.0365 0.6498 -1.6120
C -1.5230 -0.5000 -0.7661
C -1.1310 -0.3393 0.6644
C -0.0015 -0.7649 1.3226
N -0.1494 -0.3025 2.5831
C 0.7368 -0.4588 3.7306
C 0.9025 -1.9308 4.0713
C 2.0674 0.2272 3.4659
N -1.2991 0.3722 2.7095
N -1.8975 0.3551 1.5481
H -0.4557 -1.5823 -3.3325
H 0.6690 -0.6912 -4.3768
H 1.1166 -2.2901 -3.7489
H 0.9369 1.3559 -1.0107
H 0.4946 2.8240 -2.7994
H 1.3031 1.5727 -3.7571
H -2.5334 0.5848 -3.3364
H -1.3653 2.8821 -1.5885
H -2.8100 1.8750 -1.1271
H -1.1300 -1.4425 -1.1469
H -2.6113 -0.5425 -0.8211
H 0.8508 -1.3313 0.9950
H 0.2112 0.0508 4.5363
H -0.0644 -2.3983 4.2441
H 1.4048 -2.4601 3.2618
H 1.5078 -2.0366 4.9700
H 2.7030 0.1539 4.3469
H 1.9189 1.2787 3.2287
H 2.5867 -0.2476 2.6333

Rotational constants (GHz): 0.800, 0.247, 0.218

CS[C@H]1COC[C@H](Br)[C@@H]1O, C6H11BrO2S:

21
C6H11BrO2S
C 3.0225 0.4774 0.4227
S 1.4374 1.0585 1.0535
C 0.4262 -0.3918 0.6516
C -0.8102 -0.4272 1.5393
O -1.6802 0.6556 1.2559
C -2.1877 0.5653 -0.0618
C -1.0348 0.6868 -1.0413
Br -1.7238 0.5797 -2.8638
C 0.0069 -0.4037 -0.8215
O -0.5089 -1.6968 -1.0690
H 3.3449 -0.4148 0.9551
H 2.9782 0.2767 -0.6454
H 3.7410 1.2743 0.5975
H 1.0252 -1.2845 0.8415
H -0.5320 -0.3347 2.5860
H -1.3322 -1.3758 1.3813
H -2.7077 -0.3859 -0.2112
H -2.8911 1.3835 -0.1912
H -0.5676 1.6638 -0.9611
H 0.8722 -0.2063 -1.4601
H -0.8781 -1.7000 -1.9581

Rotational constants (GHz): 1.340, 0.480, 0.428

CS[C@H]1COC[C@@H](Br)[C@H]1O, C6H11BrO2S:

21
C6H11BrO2S
C -0.2818 2.5755 -2.0540
S 1.0109 1.4844 -1.4287
C 0.0162 0.5319 -0.2546
C -0.7029 -0.6309 -0.9254
O -1.4954 -1.3360 0.0205
C -0.6884 -1.9303 1.0181
C 0.0291 -0.8371 1.7904
Br 1.1271 -1.6481 3.1855
C 0.9028 0.0145 0.8744
O 1.9354 -0.7397 0.2779
H -1.0783 2.0146 -2.5374
H -0.6912 3.1897 -1.2549
H 0.1853 3.2225 -2.7925
H -0.7243 1.2067 0.1803
H -1.3858 -0.2728 -1.6918
H 0.0314 -1.2976 -1.3846
H 0.0442 -2.6092 0.5724
H -1.3492 -2.4931 1.6718
H -0.6860 -0.2092 2.3164
H 1.3139 0.8587 1.4341
H 2.4866 -1.0944 0.9821

Rotational constants (GHz): 1.766, 0.406, 0.358

CS[C@H]1COC[C@@H](Br)[C@@H]1O, C6H11BrO2S:

21
C6H11BrO2S
C 1.7208 2.6790 -0.0518
S 0.1538 2.2084 0.7051
C 0.2278 0.4075 0.5408
C -0.5923 -0.1953 1.6771
O -0.6000 -1.6104 1.6199
C -1.2043 -2.0745 0.4322
C -0.3860 -1.6052 -0.7560
Br -1.2095 -2.2617 -2.4000
C -0.3042 -0.0888 -0.7990
O 0.5611 0.3628 -1.8166
H 1.8028 3.7572 0.0624
H 1.7322 2.4129 -1.1031
H 2.5489 2.2039 0.4693
H 1.2689 0.0953 0.6478
H -1.6212 0.1856 1.6361
H -0.1606 0.0788 2.6353
H -2.2319 -1.7016 0.3466
H -1.2272 -3.1595 0.4841
H 0.6115 -2.0379 -0.7373
H -1.3143 0.3141 -0.9394
H 0.2236 0.0294 -2.6535

Rotational constants (GHz): 1.449, 0.449, 0.361